**Computed bonds broken and formed (isolated molecules, 298.15 K, bond dissociation enthalpies in kcal/mol, from a machine-learned potential, ±0.5 kcal/mol)**

Nc1cc(Br)[nH]n1 + C (methane) → CBr (bromomethane) + Nc1cc[nH]n1: ΔH 1.3 kcal/mol
  broken: Br-C in Nc1cc(Br)[nH]n1 85.8, C-H in C (methane) 104.7
  formed: Br-C in CBr (bromomethane) 70.2, C-H in Nc1cc[nH]n1 119.0

Nc1cc(CF)n[nH]1 + Br (hydrogen bromide) → FCBr + Nc1ccn[nH]1: ΔH 9.7 kcal/mol
  broken: C-C in Nc1cc(CF)n[nH]1 108.8, Br-H in Br (hydrogen bromide) 87.2
  formed: C-Br in FCBr 69.8, C-H in Nc1ccn[nH]1 116.5